**Calculated bonds broken and formed (isolated molecules, 298.15 K, bond dissociation enthalpies in kcal/mol, from a machine-learned potential, ±0.6 kcal/mol)**

COc1ccc(-c2ccc(P(C)C)cc2)cc1 + BrBr → CP(C)c1ccc(Br)cc1 + COc1ccc(Br)cc1: ΔH 0.2 kcal/mol
  broken: C-C in COc1ccc(-c2ccc(P(C)C)cc2)cc1 119.2, Br-Br in BrBr 46.0
  formed: C-Br in CP(C)c1ccc(Br)cc1 82.2, C-Br in COc1ccc(Br)cc1 82.8

CC(C)(C)C1C=C1 + BrBr → CC(C)(C)Br + BrC1C=C1: ΔH -11.3 kcal/mol
  broken: C-C in CC(C)(C)C1C=C1 87.9, Br-Br in BrBr 46.0
  formed: C-Br in CC(C)(C)Br 71.1, C-Br in BrC1C=C1 74.1